## Binding of pairs of molecules (computed, isolated molecules, best geometry found, against the relaxed molecules far apart, ±0.4 kJ/mol)

| pair | interaction energy (kJ/mol) | closest contact |
| --- | --- | --- |
| CN with CCCC | -8.9 | H···H 2.39 Å |
| CS(=O)(=O)C=S with Clc1ccccc1 | -26.4 | O···H 2.80 Å |
| CC(C)C#[N+][O-] with CN(C)C | -23.1 | H···H 2.64 Å |
| CO[SiH2]C1CC1 with c1ccsc1 | -19.0 | O···H 2.79 Å |
| CC(C)(C)C[SiH3] with c1cnc[nH]1 | -18.9 | H···C 2.72 Å |
| CC(=O)NC[SiH3] with C=C | -14.8 | H···C 2.57 Å |
| C#CCC(=N)N with CC(N)=O | -40.9 | N···H 2.03 Å |
| CS[C@@H](Cl)CO with CSC | -27.0 | H···S 2.32 Å |

21
CN and CCCC, interaction energy -8.9 kJ/mol
C 0.6410 2.3549 -0.2098
N 1.6187 1.8541 0.7539
H -0.3305 2.4313 0.2751
H 0.8828 3.3284 -0.6453
H 0.5415 1.6358 -1.0206
H 1.7222 2.5061 1.5191
H 2.5287 1.7757 0.3212
C 1.2311 -1.8920 -0.3103
C -0.1672 -1.4142 -0.6731
C -0.9299 -0.8857 0.5333
C -2.3085 -0.3563 0.1674
H 1.1854 -2.7103 0.4093
H 1.8014 -1.0821 0.1451
H 1.7752 -2.2474 -1.1850
H -0.7339 -2.2281 -1.1329
H -0.1018 -0.6250 -1.4272
H -1.0271 -1.6868 1.2712
H -0.3370 -0.0993 1.0059
H -2.2314 0.4645 -0.5475
H -2.9175 -1.1361 -0.2918
H -2.8431 0.0126 1.0422

22
CS(=O)(=O)C=S and Clc1ccccc1, interaction energy -26.4 kJ/mol
C -2.4438 1.4698 0.0490
S -2.4542 -0.1724 0.6798
O -1.7401 -0.1974 1.9231
O -3.7878 -0.6930 0.6168
C -1.5047 -1.1359 -0.4820
S -0.9798 -0.6401 -1.9119
H -2.9398 1.4921 -0.9155
H -3.0043 2.0421 0.7857
H -1.4210 1.8297 -0.0221
H -1.3584 -2.1409 -0.0888
Cl 1.2354 2.8151 -0.4870
C 1.5676 1.1307 -0.2349
C 1.2082 0.5413 0.9674
C 1.4596 -0.8151 1.1530
C 2.0740 -1.5602 0.1532
C 2.4270 -0.9518 -1.0470
C 2.1706 0.3994 -1.2521
H 0.7238 1.1221 1.7375
H 1.1640 -1.2808 2.0820
H 2.2726 -2.6114 0.3052
H 2.8968 -1.5276 -1.8313
H 2.4345 0.8843 -2.1802